Electron affinities of radicals (computed, isolated molecules, 298.15 K, ±0.8 kcal/mol)

{"radical": "C=CN(C)CC1COC2[N]C2SC1", "anion": "C=CN(C)CC1COC2[N-]C2SC1", "electron_affinity_kcal_per_mol": 49.0}
{"radical": "[CH2]C(=O)C(Cc1nnns1)c1cc2c(CC=C)nsc2cc1C", "anion": "C=CCc1nsc2cc(C)c(C(Cc3nnns3)C([CH2-])=O)cc12", "electron_affinity_kcal_per_mol": 64.1}
{"radical": "C=CCc1nsc2cc(C)c([C](Cc3nnns3)C(C)=O)cc12", "anion": "C=CCc1nsc2cc(C)c([C-](Cc3nnns3)C(C)=O)cc12", "electron_affinity_kcal_per_mol": 69.7}